Distorted molecules: calculated positions (Å), relaxed positions (Å), forces (kJ/mol/Å, ±0.9) and work on the way back, half of force times distance (kJ/mol); atoms in the order of the SMILES, hydrogens last

COc1ccc(CC[C@H](F)Cl)cc1

25
positions, relaxed positions, forces, work
C 3.090 1.627 2.398 3.095 1.614 2.399 121.5 -163.3 91.9 1.4
O 2.703 0.270 2.076 2.725 0.290 2.068 58.7 95.0 18.3 1.5
C 1.811 0.139 1.083 1.803 0.139 1.081 -124.0 -42.8 -96.2 0.6
C 1.453 -1.180 0.728 1.474 -1.180 0.756 160.2 -17.0 147.7 3.7
C 0.558 -1.459 -0.252 0.549 -1.437 -0.239 -91.0 163.9 -99.9 1.6
C -0.079 -0.392 -0.956 -0.076 -0.397 -0.936 36.2 -27.4 109.0 1.2
C -1.138 -0.663 -1.974 -1.113 -0.689 -1.988 106.3 -96.8 -15.8 2.7
C -2.439 -1.144 -1.413 -2.427 -1.205 -1.399 77.2 -259.8 100.2 9.1
C -3.000 -0.225 -0.402 -3.051 -0.258 -0.408 -181.9 13.0 -56.8 4.6
F -4.164 -0.806 0.077 -4.176 -0.826 0.120 58.4 29.3 30.4 0.0
Cl -3.520 1.306 -1.190 -3.520 1.280 -1.175 19.0 1.7 18.6 0.1
C 0.248 0.911 -0.568 0.262 0.906 -0.599 -112.0 -33.7 -170.0 1.9
C 1.164 1.180 0.394 1.196 1.187 0.400 214.0 160.2 224.2 4.7
H 2.248 2.147 2.791 2.241 2.181 2.776 -53.5 53.9 28.2 0.9
H 3.885 1.498 3.180 3.844 1.530 3.179 -86.3 22.7 -66.3 2.2
H 3.532 2.139 1.559 3.521 2.132 1.538 -1.8 10.8 -42.6 0.4
H 1.966 -1.996 1.269 1.960 -1.983 1.293 -35.1 50.0 -32.6 0.0
H 0.348 -2.469 -0.486 0.310 -2.465 -0.483 -26.0 -79.6 -27.5 0.3
H -0.725 -1.395 -2.670 -0.737 -1.440 -2.683 -24.7 -16.1 -6.6 0.6
H -1.318 0.199 -2.542 -1.309 0.213 -2.568 -18.5 135.1 -79.9 1.9
H -3.140 -1.426 -2.193 -3.153 -1.402 -2.187 -26.4 45.4 1.3 0.7
H -2.255 -2.139 -0.853 -2.253 -2.138 -0.860 -19.8 136.6 -61.9 0.3
H -2.339 0.048 0.405 -2.386 0.004 0.410 5.7 -6.3 24.7 0.1
H -0.200 1.751 -1.102 -0.211 1.728 -1.121 -3.4 -27.1 16.7 0.2
H 1.432 2.251 0.671 1.432 2.215 0.629 -52.9 -147.6 -55.2 3.8

Sum of the work: 44.5 kJ/mol. Energy above the relaxed shape: 44.8 kJ/mol

O=C[C@H]1C(=O)OC[C@H]1[C@@H]1CO1

19
positions, relaxed positions, forces, work
O -1.783 0.823 -1.967 -1.830 0.812 -1.975 0.4 22.4 -88.9 0.2
C -2.030 0.478 -0.852 -2.029 0.460 -0.839 -58.7 -47.7 129.7 1.2
C -1.090 0.733 0.303 -1.060 0.717 0.289 106.2 -49.5 -32.5 2.2
C -1.115 -0.361 1.366 -1.119 -0.362 1.359 -52.3 -32.5 9.6 0.1
O -2.073 -1.029 1.666 -2.067 -1.015 1.682 92.9 36.9 -0.5 0.5
O 0.129 -0.479 1.923 0.098 -0.492 1.922 -151.5 -25.7 8.0 2.5
C 1.000 0.462 1.333 1.026 0.441 1.329 196.1 -63.7 -82.7 3.4
C 0.421 0.827 -0.042 0.434 0.829 -0.024 -1.3 70.6 55.8 0.6
C 0.880 -0.095 -1.145 0.871 -0.097 -1.139 -101.3 32.6 -6.4 0.4
C 1.221 -1.502 -0.945 1.210 -1.503 -0.913 -49.6 22.7 169.8 3.0
O 2.211 -0.497 -1.109 2.234 -0.518 -1.105 110.4 -17.2 -20.9 1.4
H -2.972 -0.050 -0.556 -2.956 -0.056 -0.543 35.8 23.9 -30.4 0.0
H -1.397 1.640 0.806 -1.411 1.633 0.779 -21.7 37.2 11.1 -0.1
H 1.125 1.335 1.960 1.117 1.301 1.990 -15.2 15.6 24.3 0.2
H 1.995 -0.068 1.252 1.987 -0.058 1.240 -95.2 76.4 -1.9 0.8
H 0.732 1.858 -0.312 0.717 1.846 -0.289 -27.3 -56.7 13.8 0.7
H 0.511 0.197 -2.115 0.523 0.184 -2.122 5.8 -0.3 -18.5 0.1
H 1.143 -1.899 0.086 1.159 -1.918 0.086 13.5 9.1 -77.8 0.0
H 1.066 -2.180 -1.744 1.098 -2.205 -1.727 13.0 -53.9 -61.5 0.4

Sum of the work: 17.6 kJ/mol. Energy above the relaxed shape: 17.8 kJ/mol

C/C(=C\c1ccc(N)cc1)c1cccs1

28
positions, relaxed positions, forces, work
C -1.546 -0.627 1.188 -1.529 -0.626 1.170 123.3 -110.3 -245.3 3.2
C -1.344 0.175 -0.103 -1.337 0.198 -0.072 -20.2 5.9 103.4 1.6
C -0.152 0.417 -0.684 -0.138 0.412 -0.651 -5.6 -84.3 129.9 2.3
C 1.138 -0.016 -0.178 1.184 -0.006 -0.174 237.4 -85.6 -77.8 4.9
C 1.548 0.015 1.173 1.572 0.053 1.169 16.8 39.4 -66.8 1.1
C 2.841 -0.340 1.569 2.842 -0.337 1.571 -50.0 -1.6 -8.2 0.0
C 3.806 -0.795 0.669 3.773 -0.799 0.641 -129.9 5.4 42.1 1.5
N 5.068 -1.146 1.057 5.067 -1.140 1.038 150.9 -96.6 101.1 -1.3
C 3.431 -0.863 -0.649 3.408 -0.836 -0.706 -69.3 48.7 -295.5 9.9
C 2.163 -0.456 -1.131 2.141 -0.438 -1.100 -113.6 27.7 149.5 3.8
C -2.567 0.734 -0.633 -2.562 0.738 -0.665 -83.8 24.2 -61.6 0.8
C -3.880 0.555 -0.192 -3.853 0.553 -0.230 116.3 42.3 -106.0 3.5
C -4.826 1.197 -1.045 -4.820 1.215 -1.033 59.1 -23.0 72.1 0.4
C -4.225 1.884 -2.042 -4.256 1.901 -2.067 -101.5 79.0 -136.6 4.0
S -2.535 1.747 -2.083 -2.549 1.750 -2.068 -2.3 -49.7 89.2 0.6
H -1.752 -0.026 2.002 -1.805 -0.005 2.024 -59.1 126.1 160.8 4.7
H -2.334 -1.345 1.017 -2.334 -1.345 1.018 -37.1 -8.8 12.5 0.0
H -0.648 -1.202 1.400 -0.627 -1.177 1.418 2.8 1.7 5.7 0.1
H -0.102 0.930 -1.599 -0.128 0.937 -1.602 -14.2 60.0 -108.9 0.6
H 0.886 0.466 1.901 0.884 0.437 1.909 -0.2 -22.1 7.5 0.4
H 3.085 -0.263 2.607 3.120 -0.266 2.615 16.9 6.0 45.0 0.5
H 5.541 -1.799 0.430 5.532 -1.788 0.425 -31.3 45.4 33.5 0.3
H 5.164 -1.465 2.034 5.143 -1.429 1.999 -18.2 40.1 -97.3 2.6
H 4.168 -1.117 -1.436 4.124 -1.170 -1.445 -32.1 -9.3 66.7 0.7
H 1.853 -0.491 -2.204 1.879 -0.472 -2.150 68.2 -3.9 95.9 3.4
H -4.121 -0.021 0.669 -4.103 -0.035 0.639 -17.2 -27.7 39.7 -0.6
H -5.877 1.156 -0.885 -5.884 1.182 -0.849 -52.6 6.7 0.9 0.3
H -4.754 2.464 -2.815 -4.745 2.488 -2.825 46.3 -36.1 48.4 -0.5

Sum of the work: 48.7 kJ/mol. Energy above the relaxed shape: 49.0 kJ/mol